**Computed bond lengths and angles of S/C=C\OCc1ccccc1 (isolated molecules, atoms numbered as in the SMILES, hydrogens last)**

bond	length (Å)
S1-C2	1.750
C2=C3	1.333
C3-O4	1.363
O4-C5	1.422
C5-C6	1.507
C6:C7	1.394
C7:C8	1.390
C8:C9	1.392
C9:C10	1.390
C10:C11	1.391
C11:C6	1.392
S1-H12	1.337
C2-H13	1.078
C3-H14	1.083
C5-H15	1.094
C5-H16	1.089
C7-H17	1.082
C8-H18	1.081
C9-H19	1.081
C10-H20	1.081
C11-H21	1.083

angle	value (degrees)
S1-C2-C3	125.4
C2-C3-O4	121.3
C3-O4-C5	113.8
O4-C5-C6	112.9
C5-C6-C7	120.6
C5-C6-C11	120.0
C7-C6-C11	119.4
C6-C7-C8	120.2
C7-C8-C9	120.3
C8-C9-C10	119.8
C9-C10-C11	119.9
C10-C11-C6	120.5